**Heats of reaction (computed, gas phase, 298.15 K, ±2 to 4 kJ/mol)**

reaction	type	heat of reaction (kJ/mol)
CC(C)(C)N1CCN(Cc2ccccc2)CC1 + chlorine (ClCl) → CC(C)(C)N1CCN(Cc2ccccc2Cl)CC1 + hydrogen chloride (Cl)	chlorination of the aromatic ring	-122
CC(C)(C)N1CCN(Cc2ccccc2)CC1 + chlorine (ClCl) → CC(C)(C)N1CCN(Cc2cccc(Cl)c2)CC1 + hydrogen chloride (Cl)	chlorination of the aromatic ring	-124
CC(C)(C)N1CCN(Cc2ccccc2)CC1 + nitric acid (O[N+](=O)[O-]) → CC(C)(C)N1CCN(Cc2cccc([N+](=O)[O-])c2)CC1 + water (O)	nitration of the aromatic ring with nitric acid	-130
CC(C)(C)N1CCN(Cc2ccccc2)CC1 + methane (C) → ethane (CC) + CC(C)N1CCN(Cc2ccccc2)CC1	exchange of groups with methane	37
CC(=S)P(C)C + chlorine (ClCl) → CC(=S)P(C)CCl + hydrogen chloride (Cl)	chlorination of a saturated carbon	-112
CC(=S)P(C)C + methane (C) → ethane (CC) + CP(C)C=S	exchange of groups with methane	31
CC(=S)P(C)C + chlorine (ClCl) → CP(C)C(=S)CCl + hydrogen chloride (Cl)	chlorination of a saturated carbon	-107
C#CCC(C)(C)NC(C)=O + hydrogen ([H][H]) → C=CCC(C)(C)NC(C)=O	hydrogenation of the C#C bond to C=C	-164
C#CCC(C)(C)NC(C)=O + methane (C) → C#CCC(C)(C)NC=O + ethane (CC)	exchange of groups with methane	37
C#CCC(C)(C)NC(C)=O + chlorine (ClCl) → C#CCC(C)(CCl)NC(C)=O + hydrogen chloride (Cl)	chlorination of a saturated carbon	-118
C#CCC(C)(C)NC(C)=O + water (O) → C#CCC(C)(C)N + acetic acid (CC(=O)O)	hydrolysis of the C(=O)-N bond	17
CS(=O)CNC(=O)CC(C)(C)C + chlorine (ClCl) → CS(=O)CNC(=O)C(Cl)C(C)(C)C + hydrogen chloride (Cl)	chlorination of a saturated carbon	-119
CS(=O)CNC(=O)CC(C)(C)C + chlorine (ClCl) → CC(C)(C)CC(=O)NCS(=O)CCl + hydrogen chloride (Cl)	chlorination of a saturated carbon	-97
CS(=O)CNC(=O)CC(C)(C)C + water (O) → CC(C)(C)CC(=O)O + CS(=O)CN	hydrolysis of the C(=O)-N bond	26
CS(=O)CNC(=O)CC(C)(C)C + methane (C) → ethane (CC) + CC(C)CC(=O)NCS(C)=O	exchange of groups with methane	24
NN1CCC(CO)C1 → NN1CCC(C=O)C1 + hydrogen ([H][H])	loss of hydrogen from the alcohol	81
NN1CCC(CO)C1 → C=C1CCN(N)C1 + water (O)	loss of water	39
NN1CCC(CO)C1 + methane (C) → CC1CCN(N)C1 + methanol (CO)	exchange of groups with methane	34
NN1CCC(CO)C1 + chlorine (ClCl) → NN1CCC(Cl)(CO)C1 + hydrogen chloride (Cl)	chlorination of a saturated carbon	-132
COc1ccc(C2CC2)o1 + hydrogen ([H][H]) → CCCc1ccc(OC)o1	opening of the three-membered ring with hydrogen	-152
COc1ccc(C2CC2)o1 + hydrogen ([H][H]) → COc1ccc(C(C)C)o1	opening of the three-membered ring with hydrogen	-157
COc1ccc(C2CC2)o1 + chlorine (ClCl) → COc1ccc(C2CC2Cl)o1 + hydrogen chloride (Cl)	chlorination of a saturated carbon	-117
COc1ccc(C2CC2)o1 + nitric acid (O[N+](=O)[O-]) → COc1cc([N+](=O)[O-])c(C2CC2)o1 + water (O)	nitration of the aromatic ring with nitric acid	-126
CC(C)N1CCOC(N(C)C)C1 + methane (C) → ethane (CC) + CCN1CCOC(N(C)C)C1	exchange of groups with methane	15
CC(C)N1CCOC(N(C)C)C1 + chlorine (ClCl) → CC(C)N1CCOC(Cl)(N(C)C)C1 + hydrogen chloride (Cl)	chlorination of a saturated carbon	-149
CC(C)N1CCOC(N(C)C)C1 + chlorine (ClCl) → CC(C)N1CC(Cl)OC(N(C)C)C1 + hydrogen chloride (Cl)	chlorination of a saturated carbon	-139
CN(C)CN(C)C=C[SiH3] + hydrogen ([H][H]) → CN(C)CN(C)CC[SiH3]	hydrogenation of the C=C bond	-86
CN(C)CN(C)C=C[SiH3] + 1,3-butadiene (C=CC=C) → CN(C)CN(C)C1CC=CCC1[SiH3]	Diels-Alder reaction with 1,3-butadiene	-124
CN(C)CN(C)C=C[SiH3] + hydrogen chloride (Cl) → CN(C)CN(C)CC([SiH3])Cl	addition of hydrogen chloride to the C=C bond	-12
CN(C)CN(C)C=C[SiH3] + hydrogen bromide (Br) → CN(C)CN(C)CC([SiH3])Br	addition of hydrogen bromide to the C=C bond	-25